Computed positions (Å) and forces (meV/Å, ±9), distorted molecules. Atoms in the order of the SMILES, hydrogens last

CC(=O)Oc1ccc(ON=O)cc1:

Energy above the relaxed shape: 5199 meV

atom x y z Fx Fy Fz
C1 0.007 1.880 -3.421 -2404 2054 -1422
C2 -0.389 1.338 -2.044 2990 -93 -5645
O3 -1.452 1.513 -1.683 -5988 742 3560
O4 0.559 0.620 -1.506 1968 -323 -832
C5 0.366 -0.048 -0.370 -2072 -3231 959
C6 -0.613 -1.069 -0.193 -1595 3647 -9404
C7 -0.898 -1.702 0.884 2272 287 5241
C8 -0.006 -1.326 1.921 2402 -1419 3228
O9 -0.002 -2.141 3.175 -327 2343 -5169
N10 -0.360 -1.121 4.231 547 8753 -14909
O11 -0.374 -1.702 5.073 -1021 -9154 18743
C12 1.102 -0.316 1.889 -9079 -5720 -6604
C13 1.214 0.149 0.637 3924 6585 27
H14 -0.862 2.663 -3.860 2243 -2210 1596
H15 0.863 2.454 -3.247 1469 1082 -67
H16 0.231 1.247 -4.288 -129 -553 827
H17 -1.352 -1.191 -1.152 1843 202 2319
H18 -1.775 -2.233 1.000 -1142 -1485 481
H19 1.619 -0.242 2.650 5139 1117 6927
H20 1.884 1.147 0.491 -1042 -2624 142

Bond to hydrogen, length, relaxed length, force on H away from its neighbour:
C1–H14 1.249 1.084 -3506
C1–H15 1.045 1.088 1786
C1–H16 1.097 1.088 -361
C6–H17 1.217 1.079 -2967
C7–H18 1.032 1.080 1789
C12–H19 0.923 1.080 8679
C13–H20 1.211 1.079 -2756

FC(F)CN=C=S:

Energy above the relaxed shape: 194 meV

atom x y z Fx Fy Fz
F1 0.993 1.268 -1.828 301 -293 517
C2 0.936 0.379 -0.792 -3661 -1032 -2585
F3 0.807 -0.889 -1.376 510 1199 713
C4 -0.365 0.655 -0.039 1052 812 824
N5 -0.457 -0.164 1.119 -435 -1723 888
C6 -0.871 -1.247 1.478 282 803 -542
S7 -1.388 -2.639 2.022 208 523 -88
H8 1.779 0.419 -0.215 2210 17 1261
H9 -0.321 1.694 0.316 -67 -201 -313
H10 -1.221 0.522 -0.661 -399 -106 -673

Bond to hydrogen, length, relaxed length, force on H away from its neighbour:
C2–H8 1.022 1.088 2535
C4–H9 1.099 1.087 -294
C4–H10 1.066 1.090 726

O=C(/C=C(\O)c1ccc([N+](=O)[O-])cc1)C[SiH3]:

Energy above the relaxed shape: 2366 meV

atom x y z Fx Fy Fz
O1 2.764 -1.378 1.594 812 -783 1534
C2 2.410 -1.481 0.429 1245 1343 -8
C3 1.335 -0.625 0.014 -1031 -1160 -3623
C4 0.572 0.120 0.837 734 -456 1344
O5 0.896 0.172 2.130 -1899 1578 127
C6 -0.610 0.875 0.461 -774 1914 -450
C7 -1.085 1.984 1.320 1710 -3743 -2041
C8 -2.127 2.718 1.026 -1169 -2666 -6389
C9 -2.763 2.477 -0.284 589 1233 3753
N10 -3.893 3.293 -0.672 318 925 2238
O11 -4.307 2.963 -1.753 -1822 1296 -793
O12 -4.292 4.209 0.140 654 -2216 -2495
C13 -2.384 1.459 -1.049 332 -3759 -4671
C14 -1.223 0.664 -0.779 -2235 4854 5101
C15 3.247 -2.309 -0.538 -3355 1125 -290
Si16 2.332 -3.919 -0.642 -1091 113 -2635
H17 1.033 -0.729 -1.063 299 389 1177
H18 1.710 -0.307 2.251 1241 -1008 40
H19 -0.583 2.135 2.183 1560 362 2603
H20 -2.468 3.479 1.514 -1785 4248 3207
H21 -2.942 1.064 -2.058 1158 1691 2731
H22 -0.973 -0.107 -1.315 1215 -3930 -3203
H23 4.196 -2.455 -0.155 1896 -21 687
H24 3.196 -1.769 -1.490 385 -436 -9
H25 3.095 -4.767 -1.588 -100 -192 256
H26 0.944 -3.654 -1.333 1176 -202 720
H27 2.119 -4.505 0.626 -62 -499 1092

Bond to hydrogen, length, relaxed length, force on H away from its neighbour:
C3–H17 1.123 1.077 -1245
O5–H18 0.952 0.997 1573
C7–H19 1.010 1.079 3054
C8–H20 0.966 1.078 5596
C13–H21 1.219 1.078 -3339
C14–H22 0.972 1.079 5198
C15–H23 1.034 1.090 1998
C15–H24 1.096 1.092 -225
Si16–H25 1.482 1.473 -105
Si16–H26 1.573 1.475 -1388
Si16–H27 1.413 1.473 1196